**Interaction energies (calculated, isolated molecules, molecules kept rigid in the shapes that they have in contact, zero with the same shapes far apart, ±0.4 kJ/mol)**

CC and O=c1cccc[nH]1, C···C

{"distance_angstrom": 3.19, "energy_kj_per_mol": -3}
{"distance_angstrom": 3.39, "energy_kj_per_mol": -9}
{"distance_angstrom": 3.59, "energy_kj_per_mol": -11}
{"distance_angstrom": 3.79, "energy_kj_per_mol": -10}
{"distance_angstrom": 3.99, "energy_kj_per_mol": -8}
{"distance_angstrom": 4.29, "energy_kj_per_mol": -6}
{"distance_angstrom": 4.59, "energy_kj_per_mol": -4}
{"distance_angstrom": 5.09, "energy_kj_per_mol": -2}
{"distance_angstrom": 5.59, "energy_kj_per_mol": -1}
{"distance_angstrom": 6.59, "energy_kj_per_mol": -1}
{"distance_angstrom": 7.59, "energy_kj_per_mol": 0}
{"distance_angstrom": 9.59, "energy_kj_per_mol": 0}

CS[C@@H](C)CO and CCO, O···H

{"distance_angstrom": 1.51, "energy_kj_per_mol": -12}
{"distance_angstrom": 1.71, "energy_kj_per_mol": -30}
{"distance_angstrom": 1.91, "energy_kj_per_mol": -33}
{"distance_angstrom": 2.11, "energy_kj_per_mol": -31}
{"distance_angstrom": 2.31, "energy_kj_per_mol": -27}
{"distance_angstrom": 2.61, "energy_kj_per_mol": -21}
{"distance_angstrom": 2.91, "energy_kj_per_mol": -15}
{"distance_angstrom": 3.41, "energy_kj_per_mol": -9}
{"distance_angstrom": 3.91, "energy_kj_per_mol": -6}
{"distance_angstrom": 4.91, "energy_kj_per_mol": -3}
{"distance_angstrom": 5.91, "energy_kj_per_mol": -1}
{"distance_angstrom": 7.91, "energy_kj_per_mol": 0}